A distorted molecule: calculated positions (Å) and forces (kJ/mol/Å, ±0.9); atoms in the order of the SMILES, hydrogens last

C=CC/C=N\OC(=O)CCc1ccccc1

Energy above the relaxed shape: 63.8 kJ/mol

{"atoms": ["C", "C", "C", "C", "N", "O", "C", "O", "C", "C", "C", "C", "C", "C", "C", "C", "H", "H", "H", "H", "H", "H", "H", "H", "H", "H", "H", "H", "H", "H", "H"],
 "positions": [[2.686, 0.123, 1.991], [1.92, -0.489, 1.076], [2.338, -1.825, 0.472], [2.479, -1.667, -1.039], [1.606, -1.583, -1.871], [0.312, -1.688, -1.282], [-0.746, -1.269, -2.06], [-0.62, -0.829, -3.151], [-2.041, -1.429, -1.322], [-2.698, -0.024, -1.115], [-1.795, 0.846, -0.217], [-1.889, 0.839, 1.159], [-1.115, 1.606, 1.925], [-0.215, 2.49, 1.366], [-0.105, 2.532, -0.012], [-0.883, 1.724, -0.808], [2.417, 1.059, 2.397], [3.664, -0.346, 2.341], [1.041, -0.025, 0.718], [3.232, -2.194, 0.914], [1.518, -2.526, 0.692], [3.533, -1.597, -1.484], [-2.678, -2.043, -1.913], [-1.867, -1.909, -0.371], [-3.652, -0.146, -0.638], [-2.828, 0.418, -2.072], [-2.607, 0.153, 1.597], [-1.241, 1.585, 3.04], [0.436, 3.11, 1.992], [0.653, 3.21, -0.439], [-0.773, 1.783, -1.93]],
 "forces": [[124.4, -154.1, -21.1], [185.4, -53.7, 57.9], [-168.0, 70.3, -53.7], [485.4, -55.2, 329.1], [-375.1, 57.0, -383.7], [-30.5, -16.2, 71.2], [84.5, -39.9, 44.5], [-8.8, 46.1, -95.3], [12.3, 99.6, 54.1], [155.7, -60.9, 125.4], [-48.8, 14.6, -174.3], [-183.8, -215.5, -101.7], [91.8, 149.1, 328.8], [65.1, 31.9, 19.8], [127.7, 100.0, 1.1], [-15.4, -24.6, -163.7], [-22.8, 80.7, 39.7], [-142.3, 66.7, -45.8], [-84.5, 26.8, -31.4], [71.9, -13.2, 25.4], [32.4, 0.1, -26.2], [-153.2, -9.2, 69.3], [-50.3, -48.5, -50.3], [0.6, -10.0, 24.3], [-47.8, -12.1, 15.4], [-10.8, 48.7, -70.5], [1.4, 9.5, 14.3], [20.4, -6.0, -116.9], [-37.3, -22.4, -26.0], [-58.3, -42.0, 3.8], [-21.3, -17.7, 136.7]]}